Computed proton affinities (gas phase, 298.15 K, machine-learned potential, ±0.5 kcal/mol):

COc1ccc(S(C)(=O)=O)[nH]1

ion formed	atom	proton affinity (kcal/mol)
COc1ccc(S(C)(=O)=[OH+])[nH]1	O	201.9
C[OH+]c1ccc(S(C)(=O)=O)[nH]1	O	174.2

CSc1cc(C)[nH]n1

ion formed	atom	proton affinity (kcal/mol)
CSc1cc(C)[nH][nH+]1	N	221.5
C[SH+]c1cc(C)[nH]n1	S	203.4

CC(C)(S)CS

ion formed	atom	proton affinity (kcal/mol)
CC(C)([SH2+])CS	S	196.6
CC(C)(S)C[SH2+]	S	194.9

N#Cc1ccc(C=CP)cc1

ion formed	atom	proton affinity (kcal/mol)
N#Cc1ccc(C=C[PH3+])cc1	P	203.2
[NH+]#Cc1ccc(C=CP)cc1	N	197.6